## Computed enthalpies of isomers (isolated molecules, 298.15 K, machine-learned potential, ±0.3 kcal/mol)

### C12H15NO5

isomer	ΔH relative to the lowest isomer listed (kcal/mol)
CC(=O)C[C@@H](O)[C@H](O)Cc1ccc([N+](=O)[O-])cc1	0.5
CC(=O)C[C@@H](O)[C@@H](O)Cc1ccc([N+](=O)[O-])cc1	0.0

### C5H7F3O5

isomer	ΔH relative to the lowest isomer listed (kcal/mol)
O=C(O)C[C@@H](O)[C@H](O)OC(F)(F)F	1.8
O=C(O)C[C@@H](O)[C@@H](O)OC(F)(F)F	0.0